## Enthalpies of isomers (computed, gas phase, 298.15 K)

### C9H15BrClF3NOP (±0.3 kcal/mol)

{"isomer": "CP(C)[C@H]1C[C@H](Br)[C@@](Cl)(OC(F)(F)F)CCN1", "enthalpy_above_the_lowest_of_these_kcal_per_mol": 2.8}
{"isomer": "CP(C)[C@H]1C[C@@H](Br)[C@](Cl)(OC(F)(F)F)CCN1", "enthalpy_above_the_lowest_of_these_kcal_per_mol": 2.7}
{"isomer": "CP(C)[C@H]1C[C@H](Br)[C@](Cl)(OC(F)(F)F)CCN1", "enthalpy_above_the_lowest_of_these_kcal_per_mol": 0.0}
{"isomer": "CP(C)[C@H]1C[C@@H](Br)[C@@](Cl)(OC(F)(F)F)CCN1", "enthalpy_above_the_lowest_of_these_kcal_per_mol": 1.8}

### C12H25NO (±0.2 kcal/mol)

{"isomer": "CC(C)[C@]1(C(C)(C)C)CC[C@H](CN)O1", "enthalpy_above_the_lowest_of_these_kcal_per_mol": 0.0}
{"isomer": "CC(C)[C@]1(C(C)(C)C)CC[C@@H](CN)O1", "enthalpy_above_the_lowest_of_these_kcal_per_mol": 0.1}

### C4H6BrF3O2 (±0.5 kcal/mol)

{"isomer": "CO[C@](O)(CBr)C(F)(F)F", "enthalpy_above_the_lowest_of_these_kcal_per_mol": 12.0}
{"isomer": "O[C@@H](Br)[C@H](O)CC(F)(F)F", "enthalpy_above_the_lowest_of_these_kcal_per_mol": 0.0}

### C3H6FNO2 (±0.17 kcal/mol)

{"isomer": "O/N=C(/O)CCF", "enthalpy_above_the_lowest_of_these_kcal_per_mol": 4.1}
{"isomer": "O/N=C(\\O)CCF", "enthalpy_above_the_lowest_of_these_kcal_per_mol": 0.0}